Reaction enthalpies from bond strengths (computed, isolated molecules, 298.15 K, bond dissociation enthalpies in kJ/mol, machine-learned potential, ±2 kJ/mol)

O=C(O)CNCC(F)(F)F + Br -> FC(F)(F)CBr + NCC(=O)O
Broken: C-N in O=C(O)CNCC(F)(F)F 353.9, Br-H in Br 364.7
Formed: C-Br in FC(F)(F)CBr 288.2, N-H in NCC(=O)O 422.0
ΔH = 718.6 - 710.2 = 8.4 kJ/mol

CC(=O)CN(C)C(=O)CCN + Br -> CC(=O)Br + CN(C)C(=O)CCN
Broken: C-C in CC(=O)CN(C)C(=O)CCN 317.8, Br-H in Br 364.7
Formed: C-Br in CC(=O)Br 290.0, C-H in CN(C)C(=O)CCN 384.7
ΔH = 682.5 - 674.7 = 7.8 kJ/mol

CCCCCCCSC + Cl -> CSCCCCCl + CCC
Broken: C-C in CCCCCCCSC 369.2, Cl-H in Cl 431.1
Formed: C-Cl in CSCCCCCl 358.0, C-H in CCC 424.1
ΔH = 800.3 - 782.1 = 18.2 kJ/mol

CS(=O)CCCl + CCl -> CCCl + CS(=O)CCl
Broken: C-C in CS(=O)CCCl 366.8, C-Cl in CCl 349.7
Formed: C-C in CCCl 373.0, C-Cl in CS(=O)CCl 341.0
ΔH = 716.5 - 714.0 = 2.5 kJ/mol

C=CC1OC1SC + ClCl -> CSC1OC1Cl + C=CCl
Broken: C-C in C=CC1OC1SC 448.0, Cl-Cl in ClCl 242.0
Formed: C-Cl in CSC1OC1Cl 369.4, C-Cl in C=CCl 396.0
ΔH = 690.0 - 765.4 = -75.4 kJ/mol